Calculated positions (Å) and forces (kJ/mol/Å, ±0.9), a distorted molecule. Atoms in the order of the SMILES, hydrogens last

C#Cc1ccc(F)cc1

Energy above the relaxed shape: 51.2 kJ/mol

atom,x (Å),y (Å),z (Å),Fx (kJ/mol/Å),Fy (kJ/mol/Å),Fz (kJ/mol/Å)
C1,0.229,-2.518,2.190,73.2,-472.6,438.0
C2,0.098,-1.626,1.448,3.3,369.3,-395.6
C3,0.093,-0.596,0.409,-14.9,138.6,189.3
C4,0.574,0.720,0.767,25.8,-170.1,42.1
C5,0.478,1.788,-0.116,-57.3,-102.7,-48.0
C6,-0.168,1.536,-1.306,-94.2,-172.8,-172.4
F7,-0.329,2.464,-2.268,28.8,47.3,52.1
C8,-0.688,0.259,-1.689,130.2,174.3,236.0
C9,-0.580,-0.769,-0.796,34.3,-95.6,33.3
H10,0.384,-3.334,2.953,-38.5,150.8,-144.9
H11,1.076,0.801,1.753,-43.6,16.6,-81.8
H12,0.855,2.753,0.061,40.5,90.9,40.1
H13,-1.207,0.104,-2.562,-85.1,9.4,-190.1
H14,-0.973,-1.753,-1.034,-2.6,16.9,1.7